Bonds broken and formed, calculated (isolated molecules, 298.15 K, bond dissociation enthalpies in kcal/mol, machine-learned potential, ±0.5 kcal/mol)

CCCC=NCS + BrBr → SCN=CCCCBr + Br; broken C-H in CCCC=NCS 101.3, Br-Br in BrBr 46.0; formed C-Br in SCN=CCCCBr 71.5, H-Br in Br 87.2; ΔH 147.3 - 158.7 = -11.4 kcal/mol

CCCC=NCSC + N → CSCN=CCN + CC; broken C-C in CCCC=NCSC 77.7, N-H in N 107.2; formed C-N in CSCN=CCN 74.7, C-H in CC 101.0; ΔH 184.9 - 175.7 = 9.2 kcal/mol

CCCN=CCBr + BrBr → CCBr + BrCC=NCBr; broken C-C in CCCN=CCBr 76.7, Br-Br in BrBr 46.0; formed C-Br in CCBr 70.9, C-Br in BrCC=NCBr 56.4; ΔH 122.7 - 127.3 = -4.6 kcal/mol

CCCN=CCC(C)=O + Br → CC(=O)Br + CC=NCCC; broken C-C in CCCN=CCC(C)=O 72.1, Br-H in Br 87.2; formed C-Br in CC(=O)Br 69.3, C-H in CC=NCCC 91.0; ΔH 159.3 - 160.3 = -1.0 kcal/mol